Electron affinities of radicals (calculated, isolated molecules, 298.15 K, ±0.03 eV)

radical,anion,electron affinity (eV)
COC(=O)[CH]Nc1cccc(C(C)(C)C)c1,COC(=O)[CH-]Nc1cccc(C(C)(C)C)c1,1.323
COC(=O)C[N]c1cccc(C(C)(C)C)c1,COC(=O)C[N-]c1cccc(C(C)(C)C)c1,1.877